Relaxed molecules, calculated positions (Å). Atoms in the order of the SMILES, hydrogens last

**N[C@H]1N[C@@H]1Cc1ccccc1**

Positions:
N1 0.458 0.597 3.403
C2 0.472 0.446 1.984
N3 1.641 0.922 1.216
C4 1.362 -0.524 1.340
C5 0.957 -1.357 0.139
C6 -0.017 -0.680 -0.785
C7 -1.392 -0.788 -0.577
C8 -2.292 -0.131 -1.409
C9 -1.827 0.649 -2.463
C10 -0.458 0.763 -2.682
C11 0.437 0.100 -1.848
H12 0.189 1.541 3.647
H13 1.391 0.456 3.768
H14 -0.496 0.611 1.530
H15 1.331 1.247 0.303
H16 2.075 -1.025 1.986
H17 0.531 -2.293 0.505
H18 1.861 -1.614 -0.417
H19 -1.759 -1.394 0.242
H20 -3.354 -0.229 -1.237
H21 -2.524 1.158 -3.111
H22 -0.089 1.361 -3.502
H23 1.503 0.181 -2.030

**O=CCC(=O)c1ccccc1**

Positions:
O1 -1.831 0.150 2.856
C2 -0.630 0.035 2.884
C3 0.321 0.964 2.166
C4 1.099 0.186 1.113
O5 2.189 -0.271 1.386
C6 0.475 -0.026 -0.221
C7 -0.858 0.302 -0.477
C8 -1.404 0.055 -1.731
C9 -0.623 -0.506 -2.733
C10 0.709 -0.832 -2.482
C11 1.254 -0.599 -1.230
H12 -0.150 -0.784 3.444
H13 1.056 1.324 2.884
H14 -0.240 1.793 1.743
H15 -1.479 0.726 0.299
H16 -2.439 0.300 -1.923
H17 -1.049 -0.693 -3.709
H18 1.315 -1.269 -3.262
H19 2.280 -0.853 -1.009

**C[Si](C)(C)[C@H]1CC[C@H]1c1cccs1**

Positions:
C1 -1.160 -0.107 -1.984
Si2 0.521 0.357 -1.317
C3 0.441 2.073 -0.575
C4 1.759 0.383 -2.721
C5 1.178 -0.923 -0.101
C6 2.403 -0.424 0.722
C7 1.453 -0.172 1.911
C8 0.457 -1.157 1.269
C9 -1.008 -0.922 1.404
C10 -1.674 0.195 1.832
C11 -3.090 0.068 1.752
C12 -3.478 -1.148 1.268
S13 -2.126 -2.139 0.919
H14 -1.932 -0.041 -1.216
H15 -1.437 0.565 -2.799
H16 -1.166 -1.126 -2.375
H17 -0.339 2.153 0.182
H18 1.389 2.369 -0.122
H19 0.214 2.797 -1.360
H20 1.826 -0.593 -3.205
H21 1.471 1.111 -3.481
H22 2.757 0.648 -2.368
H23 1.350 -1.842 -0.670
H24 3.101 -1.234 0.934
H25 2.962 0.429 0.340
H26 1.806 -0.402 2.913
H27 1.068 0.847 1.889
H28 0.692 -2.168 1.608
H29 -1.172 1.078 2.196
H30 -3.785 0.840 2.045
H31 -4.478 -1.513 1.111